Computed enthalpies of homolysis (isolated molecules, 298.15 K, machine-learned potential, ±0.016 eV)

C[SiH2]CCl

bond: radicals formed; enthalpy of homolysis (eV)
- C-Cl: [CH2][SiH2]C + chlorine atom ([Cl]); 3.506
- C-Si: C[SiH2] + [CH2]Cl; 3.706
- C-Si: methyl radical ([CH3]) + [SiH2]CCl; 3.941
- Si-H: C[SiH]CCl + hydrogen atom ([H]); 4.034
- C-H: C[SiH2][CH]Cl + hydrogen atom ([H]); 4.098
- C-H: [CH2][SiH2]CCl + hydrogen atom ([H]); 4.404

C[SiH2]CO

- C-Si: C[SiH2] + [CH2]O; 3.474
- C-O: [CH2][SiH2]C + hydroxyl radical ([OH]); 3.767
- C-H: C[SiH2][CH]O + hydrogen atom ([H]); 3.902
- C-Si: methyl radical ([CH3]) + OC[SiH2]; 3.945
- Si-H: C[SiH]CO + hydrogen atom ([H]); 4.060
- O-H: C[SiH2]C[O] + hydrogen atom ([H]); 4.169
- C-H: [CH2][SiH2]CO + hydrogen atom ([H]); 4.402

C[SiH2]F

- C-Si: methyl radical ([CH3]) + F[SiH2]; 4.097
- Si-H: C[SiH]F + hydrogen atom ([H]); 4.129
- C-H: [CH2][SiH2]F + hydrogen atom ([H]); 4.423
- F-Si: C[SiH2] + fluorine atom ([F]); 6.761

C[SiH2]N

- C-Si: methyl radical ([CH3]) + N[SiH2]; 3.887
- Si-H: C[SiH]N + hydrogen atom ([H]); 3.997
- C-H: [CH2][SiH2]N + hydrogen atom ([H]); 4.384
- N-Si: C[SiH2] + amino radical ([NH2]); 4.591
- N-H: C[SiH2][NH] + hydrogen atom ([H]); 4.773

C[SiH2]O

- C-Si: methyl radical ([CH3]) + O[SiH2]; 3.996
- Si-H: C[SiH]O + hydrogen atom ([H]); 4.050
- C-H: [CH2][SiH2]O + hydrogen atom ([H]); 4.393
- O-H: C[SiH2][O] + hydrogen atom ([H]); 5.153
- O-Si: C[SiH2] + hydroxyl radical ([OH]); 5.519

C[SiH2]OC(C)=O

- C-C: C[SiH2]O[C]=O + methyl radical ([CH3]); 4.062
- C-Si: methyl radical ([CH3]) + CC(=O)O[SiH2]; 4.062
- Si-H: C[SiH]OC(C)=O + hydrogen atom ([H]); 4.107
- C-H: [CH2]C(=O)O[SiH2]C + hydrogen atom ([H]); 4.265
- C-H: [CH2][SiH2]OC(C)=O + hydrogen atom ([H]); 4.405
- C-O: C[SiH2][O] + acetyl radical (C[C]=O); 4.775
- O-Si: C[SiH2] + CC([O])=O; 5.139

C[SiH2]OC(F)(F)F

- C-Si: methyl radical ([CH3]) + FC(F)(F)O[SiH2]; 4.091
- Si-H: C[SiH]OC(F)(F)F + hydrogen atom ([H]); 4.111
- C-H: [CH2][SiH2]OC(F)(F)F + hydrogen atom ([H]); 4.428
- C-O: C[SiH2][O] + F[C](F)F; 5.056
- C-F: C[SiH2]O[C](F)F + fluorine atom ([F]); 5.548
- O-Si: C[SiH2] + [O]C(F)(F)F; 5.634

C[SiH2]S

- C-Si: methyl radical ([CH3]) + [SiH2]S; 3.854
- S-H: C[SiH2][S] + hydrogen atom ([H]); 3.874
- S-Si: C[SiH2] + sulfanyl radical ([SH]); 3.945
- Si-H: C[SiH]S + hydrogen atom ([H]); 3.954
- C-H: [CH2][SiH2]S + hydrogen atom ([H]); 4.392